## Enthalpies of homolysis, calculated (isolated molecules, 298.15 K, some bonds left out, from a machine-learned potential, ±0.02 eV)

### COc1cscc1F

bond,radicals formed,enthalpy of homolysis (eV)
C-F,COc1[c]csc1 + fluorine atom ([F]),5.411
C-H,COc1cs[c]c1F + hydrogen atom ([H]),5.200
C-H,COc1[c]scc1F + hydrogen atom ([H]),5.144
C-O,methoxy radical (C[O]) + Fc1[c]csc1,4.447
C-H,[CH2]Oc1cscc1F + hydrogen atom ([H]),4.269
C-O,methyl radical ([CH3]) + [O]c1cscc1F,2.670

### N#Cc1cccc(C(=O)CF)c1

bond,radicals formed,enthalpy of homolysis (eV)
C-C,[C]#N + O=C(CF)c1c[c]ccc1,5.751
C-H,N#Cc1[c]ccc(C(=O)CF)c1 + hydrogen atom ([H]),4.975
C-H,N#Cc1[c]c(C(=O)CF)ccc1 + hydrogen atom ([H]),4.930
C-H,N#Cc1c[c]cc(C(=O)CF)c1 + hydrogen atom ([H]),4.926
C-H,N#Cc1cc[c]c(C(=O)CF)c1 + hydrogen atom ([H]),4.887
C-F,[CH2]C(=O)c1cccc(C#N)c1 + fluorine atom ([F]),4.430
C-C,N#Cc1c[c]ccc1 + O=[C]CF,4.208
C-H,N#Cc1cccc(C(=O)[CH]F)c1 + hydrogen atom ([H]),3.925
C-C,N#Cc1cccc([C]=O)c1 + [CH2]F,3.567

### COC(=O)c1csc(S)n1

bond,radicals formed,enthalpy of homolysis (eV)
C-H,COC(=O)c1[c]sc(S)n1 + hydrogen atom ([H]),5.201
C-C,CO[C]=O + Sc1n[c]cs1,4.670
C-O,methoxy radical (C[O]) + O=[C]c1csc(S)n1,4.361
C-H,[CH2]OC(=O)c1csc(S)n1 + hydrogen atom ([H]),4.302
C-O,methyl radical ([CH3]) + [O]C(=O)c1csc(S)n1,3.827
C-S,COC(=O)c1cs[c]n1 + sulfanyl radical ([SH]),3.770
S-H,COC(=O)c1csc([S])n1 + hydrogen atom ([H]),3.485

### NS(=O)(=O)c1n[nH]cc1COc1cc2ncnnc2cc1Cl

bond,radicals formed,enthalpy of homolysis (eV)
C-H,NS(=O)(=O)c1n[nH][c]c1COc1cc2ncnnc2cc1Cl + hydrogen atom ([H]),5.204
C-H,NS(=O)(=O)c1n[nH]cc1COc1cc2ncnnc2[c]c1Cl + hydrogen atom ([H]),5.063
C-C,NS(=O)(=O)c1[c]c[nH]n1 + [CH2]Oc1cc2ncnnc2cc1Cl,4.937
C-H,NS(=O)(=O)c1n[nH]cc1COc1[c]c2ncnnc2cc1Cl + hydrogen atom ([H]),4.858
C-H,NS(=O)(=O)c1n[nH]cc1COc1cc2n[c]nnc2cc1Cl + hydrogen atom ([H]),4.789
N-H,NS(=O)(=O)C1=N[N]C=C1COc1cc2ncnnc2cc1Cl + hydrogen atom ([H]),4.768
N-H,[NH]S(=O)(=O)c1n[nH]cc1COc1cc2ncnnc2cc1Cl + hydrogen atom ([H]),4.713
C-O,NS(=O)(=O)c1n[nH]cc1C[O] + Clc1[c]cc2ncnnc2c1,4.576
C-Cl,NS(=O)(=O)c1n[nH]cc1COc1[c]cc2nncnc2c1 + chlorine atom ([Cl]),4.206
C-S,N[S](=O)=O + Clc1cc2nncnc2cc1OCc1[c]n[nH]c1,3.911
C-H,NS(=O)(=O)c1n[nH]cc1[CH]Oc1cc2ncnnc2cc1Cl + hydrogen atom ([H]),3.910
N-S,amino radical ([NH2]) + O=[S](=O)c1n[nH]cc1COc1cc2ncnnc2cc1Cl,3.515
C-O,[CH2]c1c[nH]nc1S(N)(=O)=O + [O]c1cc2ncnnc2cc1Cl,2.666

### COC(=O)CNCBr

bond,radicals formed,enthalpy of homolysis (eV)
C-O,methoxy radical (C[O]) + O=[C]CNCBr,4.416
N-H,COC(=O)C[N]CBr + hydrogen atom ([H]),4.390
C-H,[CH2]OC(=O)CNCBr + hydrogen atom ([H]),4.335
C-H,COC(=O)CN[CH]Br + hydrogen atom ([H]),4.203
C-N,COC(=O)C[NH] + [CH2]Br,3.812
C-C,CO[C]=O + [CH2]NCBr,3.789
C-N,[CH2]C(=O)OC + [NH]CBr,3.633
C-H,COC(=O)[CH]NCBr + hydrogen atom ([H]),3.611
C-Br,[CH2]NCC(=O)OC + bromine atom ([Br]),2.972

### Cc1ccc(CC(=O)N(C)COC(F)(F)F)cc1

bond,radicals formed,enthalpy of homolysis (eV)
C-F,Cc1ccc(CC(=O)N(C)CO[C](F)F)cc1 + fluorine atom ([F]),5.571
C-H,Cc1c[c]c(CC(=O)N(C)COC(F)(F)F)cc1 + hydrogen atom ([H]),4.892
C-H,Cc1[c]cc(CC(=O)N(C)COC(F)(F)F)cc1 + hydrogen atom ([H]),4.885
C-O,Cc1ccc(CC(=O)N(C)C[O])cc1 + F[C](F)F,4.518
C-C,methyl radical ([CH3]) + CN(COC(F)(F)F)C(=O)Cc1cc[c]cc1,4.494
C-C,Cc1cc[c]cc1 + [CH2]C(=O)N(C)COC(F)(F)F,4.367
C-H,Cc1ccc(CC(=O)N(C)[CH]OC(F)(F)F)cc1 + hydrogen atom ([H]),4.212
C-H,[CH2]N(COC(F)(F)F)C(=O)Cc1ccc(C)cc1 + hydrogen atom ([H]),4.132
C-N,Cc1ccc(C[C]=O)cc1 + C[N]COC(F)(F)F,4.058
C-O,[CH2]N(C)C(=O)Cc1ccc(C)cc1 + [O]C(F)(F)F,4.056
C-N,C[N]C(=O)Cc1ccc(C)cc1 + [CH2]OC(F)(F)F,4.026
C-N,Cc1ccc(CC(=O)[N]COC(F)(F)F)cc1 + methyl radical ([CH3]),3.986
C-H,[CH2]c1ccc(CC(=O)N(C)COC(F)(F)F)cc1 + hydrogen atom ([H]),3.895
C-H,Cc1ccc([CH]C(=O)N(C)COC(F)(F)F)cc1 + hydrogen atom ([H]),3.742
C-C,[CH2]c1ccc(C)cc1 + CN([C]=O)COC(F)(F)F,3.249